Electron affinities of radicals (computed, isolated molecules, 298.15 K, ±0.4 kcal/mol)

radical	anion	electron affinity (kcal/mol)
C#CCC([CH2])=O	C#CCC([CH2-])=O	46.8
C#C[CH]C#N	C#C[CH-]C#N	48.1
[C]#CC(C)(C)C	[C-]#CC(C)(C)C	66.8
[C]#CCC#C	[C-]#CCC#C	70.7
C#CC([NH])=O	C#CC([NH-])=O	73.9
[C]#CCC(C)=O	[C-]#CCC(C)=O	75.2
[C]#CC1CO1	[C-]#CC1CO1	75.3
[C]#CCC#N	[C-]#CCC#N	80.1
[C]#CC(N)=O	[C-]#CC(N)=O	83.6
[C]#CC(F)F	[C-]#CC(F)F	85.4
[C]#CC(F)(F)F	[C-]#CC(F)(F)F	92.3